Computed electron affinities of radicals (isolated molecules, 298.15 K, ±0.5 kcal/mol)

radical: anion | electron affinity (kcal/mol)
- [NH]C=CC=CCO: [NH-]C=CC=CCO | 39.7
- NC=CC=CC[O]: NC=CC=CC[O-] | 46.7
- [NH]C=CC=CCl: [NH-]C=CC=CCl | 39.9
- [NH]C=CC=CF: [NH-]C=CC=CF | 34.7
- [NH]C=CC=COc1ccccc1: [NH-]C=CC=COc1ccccc1 | 36.6
- [NH]C=CC=Cc1ccc(Cl)cc1: [NH-]C=CC=Cc1ccc(Cl)cc1 | 44.7
- [NH]C=CC=Cc1ccccc1: [NH-]C=CC=Cc1ccccc1 | 40.7
- [NH]CC=CC=CC1CCC1: [NH-]CC=CC=CC1CCC1 | 23.5
- [NH]c1ccc(C=CC=Cc2ccco2)cc1: [NH-]c1ccc(C=CC=Cc2ccco2)cc1 | 48.1
- [O]C(=O)C=CC=Cc1cccs1: O=C([O-])C=CC=Cc1cccs1 | 81.9
- [O]C(=O)CC=CC=Cc1ccc([N+](=O)[O-])cc1: O=C([O-])CC=CC=Cc1ccc([N+](=O)[O-])cc1 | 89.8
- O=C(O)[CH]C=CC=Cc1ccc([N+](=O)[O-])cc1: O=C(O)[CH-]C=CC=Cc1ccc([N+](=O)[O-])cc1 | 60.9